Conformers, calculated (isolated molecules, atoms numbered as in the SMILES, hydrogens last, ±0.4 kJ/mol)

CC(C)(C)[C@H]1CSC[C@@H]([N+](=O)[O-])C1

conformer: shape | ΔE (kJ/mol)
1: C1-C2-C5-C6 177°; C8-C9-N10-O11 -120°; C2 on C5 equatorial; N10 on C9 equatorial | 0.00
2: C1-C2-C5-C6 -175°; C8-C9-N10-O11 -120° | 23.20
3: C1-C2-C5-C6 -76°; C8-C9-N10-O11 -128° | 31.81

c1ccc(CO[C@]23CCCC[C@H]2CNCC3)nc1

1: C3-C4-C5-O6 -3°; C4-C5-O6-C7 162°; C5-O6-C7-C8 -67° | 0.00
2: C3-C4-C5-O6 -28°; C4-C5-O6-C7 -98°; C5-O6-C7-C8 54° | 5.98
3: C3-C4-C5-O6 -60°; C4-C5-O6-C7 -160°; C5-O6-C7-C8 -63° | 8.48
4: C3-C4-C5-O6 19°; C4-C5-O6-C7 -155°; C5-O6-C7-C8 -60° | 12.57
5: C3-C4-C5-O6 -25°; C4-C5-O6-C7 148°; C5-O6-C7-C8 57° | 15.71

O=C[C@H]1CCC[C@H](C2CC2)C1

1: O1-C2-C3-C4 8°; C6-C7-C8-C9 153°; C2 on C3 axial; C8 on C7 equatorial | 0.00
2: O1-C2-C3-C4 0°; C6-C7-C8-C9 84°; C2 on C3 equatorial; C8 on C7 axial | 3.81
3: O1-C2-C3-C4 -121°; C6-C7-C8-C9 153°; C2 on C3 equatorial; C8 on C7 axial | 4.33
4: O1-C2-C3-C4 118°; C6-C7-C8-C9 153°; C2 on C3 equatorial; C8 on C7 axial | 5.58